Geometry and vibrations (calculated, isolated molecules, Å, at the energy minimum)

Br[C@@H]1C=CC2=CC=C[C@@H]21, C8H7Br:

Frequencies (harmonic, cm-1): 76, 142, 241, 282, 398, 454, 539, 632, 651, 688, 702, 770, 826, 847, 865, 872, 944, 951, 975, 982, 1007, 1076, 1113, 1119, 1168, 1200, 1228, 1270, 1292, 1335, 1364, 1383, 1554, 1578, 1650, 3001, 3141, 3209, 3212, 3224, 3232, 3238
Zero-point energy: 326 kJ/mol
Entropy at 298.15 K (vibrations below 60 cm^-1 counted as 60): 363.7 J/(mol K)
Rotational constants (GHz): 1.988, 1.001, 0.786

16
Br[C@@H]1C=CC2=CC=C[C@@H]21
Br 0.2057 -2.0620 1.7265
C -0.5651 -1.5009 0.0045
C 0.4664 -1.7042 -1.0700
C 1.0848 -0.5468 -1.3845
C 0.4997 0.5215 -0.5978
C 0.8755 1.6459 0.0478
C -0.1105 1.9048 1.1059
C -1.0453 0.9298 1.1306
C -0.7954 0.0159 -0.0285
H -1.4586 -2.1073 -0.0918
H 0.7045 -2.6807 -1.4635
H 1.9194 -0.4492 -2.0613
H 1.7801 2.2140 -0.1039
H -0.0722 2.7517 1.7743
H -1.9024 0.8831 1.7832
H -1.5867 0.1842 -0.7714

CS[C@@H]1N[C@H]1c1ccc([N+](=O)[O-])cc1, C9H10N2O2S:

Frequencies (harmonic, cm-1): 31, 43, 58, 73, 98, 150, 162, 175, 245, 268, 337, 366, 406, 419, 480, 524, 532, 636, 664, 700, 728, 751, 778, 809, 851, 864, 871, 898, 909, 980, 981, 988, 1004, 1034, 1044, 1098, 1120, 1130, 1134, 1186, 1200, 1231, 1265, 1313, 1327, 1346, 1360, 1386, 1425, 1465, 1477, 1490, 1538, 1584, 1652, 1655, 3050, 3141, 3145, 3150, 3152, 3186, 3206, 3235, 3235, 3502
Zero-point energy: 480 kJ/mol
Entropy at 298.15 K (vibrations below 60 cm^-1 counted as 60): 486.3 J/(mol K)
Rotational constants (GHz): 2.189, 0.221, 0.212

24
CS[C@@H]1N[C@H]1c1ccc([N+](=O)[O-])cc1
C 4.3668 -1.1164 1.4047
S 3.1404 -1.7891 0.2647
C 1.8113 -0.6714 0.5983
N 0.9514 -0.8591 1.7699
C 0.4258 -1.1857 0.4372
C -0.6491 -0.3176 -0.1033
C -1.3408 -0.7122 -1.2486
C -2.3241 0.0986 -1.7973
C -2.6030 1.3061 -1.1768
N -3.6370 2.1749 -1.7507
O -3.8835 3.2222 -1.1705
O -4.1880 1.8001 -2.7755
C -1.9406 1.7211 -0.0316
C -0.9592 0.8996 0.5035
H 5.2539 -1.7378 1.3134
H 4.0060 -1.1553 2.4294
H 4.6196 -0.0940 1.1350
H 1.9953 0.3678 0.3533
H 1.2168 -1.7193 2.2382
H 0.3493 -2.2357 0.1803
H -1.1082 -1.6601 -1.7153
H -2.8691 -0.1863 -2.6830
H -2.1993 2.6652 0.4207
H -0.4348 1.1847 1.4040

C[Si](C)(C)[C@H]1C=C[C@@H](CF)C=C1, C10H17FSi:

Frequencies (harmonic, cm-1): 40, 49, 101, 115, 129, 152, 159, 170, 183, 193, 211, 213, 246, 275, 312, 387, 484, 498, 571, 586, 626, 679, 683, 701, 702, 735, 750, 767, 810, 838, 863, 865, 877, 917, 955, 995, 998, 1005, 1048, 1055, 1117, 1121, 1126, 1186, 1223, 1261, 1285, 1288, 1294, 1310, 1333, 1377, 1405, 1421, 1444, 1457, 1462, 1462, 1468, 1472, 1479, 1516, 1670, 1720, 2988, 3006, 3027, 3027, 3027, 3051, 3108, 3109, 3110, 3112, 3113, 3114, 3114, 3148, 3154, 3169, 3183
Zero-point energy: 642 kJ/mol
Entropy at 298.15 K (vibrations below 60 cm^-1 counted as 60): 502.8 J/(mol K)
Rotational constants (GHz): 1.393, 0.473, 0.456

29
C[Si](C)(C)[C@H]1C=C[C@@H](CF)C=C1
C -0.8763 2.7597 -1.0674
Si -0.1525 1.6185 0.2224
C -0.2146 2.4318 1.9037
C 1.6079 1.1864 -0.2161
C -1.2054 0.0357 0.2774
C -1.2454 -0.6217 -1.0653
C -0.6932 -1.8086 -1.3286
C 0.0198 -2.6364 -0.2984
C 1.5034 -2.7565 -0.6130
F 1.6787 -3.4055 -1.8294
C -0.1577 -2.0813 1.0864
C -0.7135 -0.8938 1.3392
H -1.9329 2.9546 -0.8766
H -0.3573 3.7195 -1.0717
H -0.7886 2.3317 -2.0667
H -1.2420 2.6241 2.2162
H 0.3115 3.3877 1.8882
H 0.2573 1.8076 2.6637
H 2.2262 2.0847 -0.2555
H 2.0426 0.5127 0.5235
H 1.6601 0.7003 -1.1913
H -2.2105 0.3894 0.5420
H -1.7437 -0.0857 -1.8647
H -0.7466 -2.2156 -2.3300
H -0.3761 -3.6578 -0.3259
H 2.0174 -3.3433 0.1492
H 1.9642 -1.7721 -0.6915
H 0.1830 -2.6958 1.9116
H -0.8155 -0.5703 2.3686

COC(=O)CC(=O)O[C@@H](C)CS(C)(=O)=O, C8H14O6S:

Frequencies (harmonic, cm-1): 22, 29, 43, 57, 76, 112, 145, 147, 166, 168, 190, 206, 244, 258, 280, 299, 326, 348, 385, 417, 440, 452, 481, 532, 594, 618, 691, 717, 798, 808, 866, 878, 923, 933, 975, 978, 987, 1002, 1041, 1087, 1101, 1162, 1180, 1186, 1190, 1215, 1238, 1243, 1284, 1321, 1360, 1364, 1370, 1386, 1409, 1424, 1452, 1455, 1460, 1465, 1481, 1498, 1505, 1507, 1508, 1788, 1803, 3051, 3066, 3070, 3071, 3092, 3098, 3133, 3137, 3150, 3152, 3156, 3173, 3181, 3188
Zero-point energy: 603 kJ/mol
Entropy at 298.15 K (vibrations below 60 cm^-1 counted as 60): 553.6 J/(mol K)
Rotational constants (GHz): 1.008, 0.259, 0.242

29
COC(=O)CC(=O)O[C@@H](C)CS(C)(=O)=O
C 1.8188 -4.4543 -0.7362
O 1.6497 -3.3320 -1.6156
C 1.2465 -2.2122 -1.0109
O 1.0311 -2.1158 0.1695
C 1.1054 -1.0848 -2.0081
C 0.6239 0.1434 -1.2863
O 1.3429 1.0140 -0.8668
O -0.7053 0.1176 -1.1356
C -1.2540 1.1630 -0.2990
C -2.7242 1.2523 -0.6219
C -0.9877 0.7984 1.1608
S -0.8280 2.2257 2.2086
C 0.8042 2.8083 1.8762
O -0.8755 1.7749 3.5679
O -1.7612 3.2181 1.7505
H 2.5554 -4.2236 0.0279
H 0.8738 -4.7023 -0.2613
H 2.1581 -5.2663 -1.3675
H 0.4051 -1.3872 -2.7838
H 2.0746 -0.8876 -2.4595
H -0.7479 2.0918 -0.5555
H -3.2082 0.2949 -0.4337
H -3.1787 2.0132 0.0086
H -2.8693 1.5209 -1.6659
H -1.8156 0.2330 1.5895
H -0.0771 0.2112 1.2735
H 0.8971 3.7429 2.4241
H 1.5168 2.0748 2.2410
H 0.9292 2.9676 0.8092